Computed electron affinities of radicals (gas phase, 298.15 K, machine-learned potential, ±1.9 kJ/mol)

radical: anion | electron affinity (kJ/mol)
- COCOC(=O)[CH]N: COCOC(=O)[CH-]N | 122.5
- COCOC(=O)C[NH]: COCOC(=O)C[NH-] | 124.0
- C[C](C#N)CC=O: C[C-](C#N)CC=O | 169.4
- CC(C#N)[CH]C=O: CC(C#N)[CH-]C=O | 235.9